Pair of linked rings of single atoms of C, C24, computed

Start (Å):
C (3.29, -0.02, -0.01); C (2.74, 1.51, -0.08); C (1.56, 2.60, -0.04); C (-0.05, 3.16, 0.11); C (-1.58, 2.69, -0.04); C (-2.64, 1.53, -0.03); C (-3.00, -0.05, 0.04); C (-2.64, -1.60, -0.01); C (-1.69, -2.80, 0.04); C (0.15, -2.94, 0.16); C (1.59, -2.70, 0.04); C (2.63, -1.52, 0.07); C (6.42, 0.12, 0.14); C (5.76, 0.03, 1.50); C (4.67, 0.07, 2.59); C (3.27, -0.06, 2.98); C (1.57, 0.04, 2.76); C (0.51, 0.08, 1.51); C (0.21, 0.03, 0.03); C (0.51, -0.04, -1.44); C (1.42, -0.01, -2.80); C (3.27, 0.12, -3.09); C (4.72, -0.01, -2.57); C (5.77, 0.02, -1.56)

Relaxed: 2 C12
Energy released: 4193 kJ/mol, ±2%

Heated to 2200 K, 1.5 ps at each temperature: C24

---

Spider of single atoms of Be and O, Be19O20

Start (Å):
O (1.71, 0.06, 0.05); Be (1.00, 1.14, -0.06); O (-0.27, 1.42, 0.06); Be (-1.31, 0.57, 0.08); O (-1.33, -0.65, -0.04); Be (-0.34, -1.44, -0.02); O (0.93, -1.30, 0.12); Be (2.65, 1.19, 0.65); O (3.86, 1.70, 1.21); Be (4.85, 2.06, 0.15); O (5.75, 2.44, -0.96); Be (1.14, 2.81, 0.68); O (1.61, 3.94, 1.17); Be (2.09, 4.84, 0.23); O (2.26, 5.76, -1.10); Be (-1.17, 2.75, 0.76); O (-1.68, 3.90, 1.30); Be (-2.00, 4.87, 0.02); O (-2.40, 5.76, -1.10); Be (-2.80, 1.11, 0.70); O (-3.93, 1.55, 1.29); Be (-4.86, 2.01, 0.19); O (-5.71, 2.37, -0.93); Be (-2.63, -1.14, 0.76); O (-3.87, -1.68, 1.17); Be (-4.74, -2.02, 0.04); O (-5.63, -2.47, -1.04); Be (-1.13, -2.78, 0.77); O (-1.58, -3.94, 1.03); Be (-1.84, -4.87, 0.04); O (-2.33, -5.70, -0.98); Be (1.12, -2.64, 0.75); O (1.61, -3.88, 1.21); Be (2.01, -4.75, 0.06); O (2.39, -5.64, -0.99); Be (2.77, -1.22, 0.82); O (3.97, -1.74, 1.16); Be (4.84, -1.90, 0.00); O (5.70, -2.23, -1.00)

Relaxed: Be19O20
Energy released: 33.6 eV, ±2%

---

Spider of single atoms of N, N38

Start (Å):
N 0.98 1.09 0.02
N -0.33 1.35 -0.03
N -1.15 0.57 0.02
N -1.12 -0.44 0.02
N -0.41 -1.26 0.01
N 0.91 -1.04 -0.09
N 2.48 1.03 0.57
N 3.59 1.50 1.01
N 4.36 1.77 0.01
N 5.14 2.09 -0.86
N 1.01 2.41 0.85
N 1.42 3.56 1.03
N 1.90 4.37 0.07
N 2.06 5.31 -1.05
N -1.10 2.54 0.72
N -1.49 3.61 1.06
N -1.81 4.31 0.03
N -2.22 5.20 -1.04
N -2.52 0.97 0.57
N -3.53 1.45 1.14
N -4.37 1.86 0.01
N -5.25 2.03 -1.00
N -2.61 -1.05 0.68
N -3.62 -1.51 1.03
N -4.35 -1.93 0.10
N -5.22 -2.15 -0.89
N -1.12 -2.52 0.71
N -1.46 -3.58 1.11
N -1.78 -4.43 0.15
N -2.16 -5.25 -1.03
N 1.12 -2.51 0.70
N 1.52 -3.52 1.09
N 1.81 -4.31 -0.01
N 2.17 -5.22 -0.84
N 2.47 -1.08 0.64
N 3.64 -1.50 1.13
N 4.33 -1.84 0.06
N 5.17 -2.19 -0.93

Relaxed: 2 N8, 2 N3 and 8 N2
Energy released: 78.9 eV, ±2%

Heated to 2200 K, 1.5 ps at each temperature: 2 N3 and 16 N2